# Computed proton affinities (gas phase, 298.15 K, machine-learned potential, ±0.5 kcal/mol)

## COC1COC(Cl)C1

ion formed: atom | proton affinity (kcal/mol)
C[OH+]C1COC(Cl)C1: O | 197.5
COC1C[OH+]C(Cl)C1: O | 189.5

## COC1COC(O)C1

C[OH+]C1COC(O)C1: O | 205.6
COC1COC([OH2+])C1: O | 204.9
COC1C[OH+]C(O)C1: O | 201.3